Computed reaction enthalpies from bond strengths (gas phase, 298.15 K, bond dissociation enthalpies in kJ/mol, machine-learned potential, ±2 kJ/mol)

Clc1ccccn1 + OO → Oc1ccc(Cl)nc1 + O; broken C-H in Clc1ccccn1 478.1, O-O in OO 209.5; formed C-O in Oc1ccc(Cl)nc1 467.2, H-O in O 496.4; ΔH 687.6 - 963.6 = -276.0 kJ/mol